## Reaction energies, calculated (gas phase, 298.15 K, from a machine-learned potential, ±5 kJ/mol)

reaction: ΔH (kJ/mol), Gibbs energy of reaction (kJ/mol), log10 K
CSc1c(CCc2cc[nH]c2)ccc2ocnc12 + nitric acid (O[N+](=O)[O-]) -> CSc1c(CCc2c[nH]c([N+](=O)[O-])c2)ccc2ocnc12 + water (O): -134.4, -124.5, 21.8